# Calculated conformers (isolated molecules, atoms numbered as in the SMILES, hydrogens last, ±0.4 kJ/mol)

## C[C@H]1CCN[C@@H](C(=O)Oc2cccnc2)[C@@H]1CO

conformer: shape, ΔE (kJ/mol)
1: N5-C6-C7-O8 -143°; C6-C7-O9-C10 178°; C7-O9-C10-C11 -122°; C6-C16-C17-O18 -53°; C16-C17-O18-H36 84°; C1 on C2 equatorial; C7 on C6 equatorial; C17 on C16 equatorial; hydrogen bond O18-H···O8 2.26 Å, 0.00
2: N5-C6-C7-O8 112°; C6-C7-O9-C10 174°; C7-O9-C10-C11 -58°; C6-C16-C17-O18 -68°; C16-C17-O18-H36 173°; C1 on C2 equatorial; C7 on C6 equatorial; C17 on C16 equatorial, 1.72
3: N5-C6-C7-O8 -117°; C6-C7-O9-C10 178°; C7-O9-C10-C11 -54°; C6-C16-C17-O18 69°; C16-C17-O18-H36 66°; C1 on C2 equatorial; C7 on C6 equatorial; C17 on C16 equatorial, 5.05
4: N5-C6-C7-O8 42°; C6-C7-O9-C10 -178°; C7-O9-C10-C11 -122°; C6-C16-C17-O18 -67°; C16-C17-O18-H36 171°; C1 on C2 equatorial; C7 on C6 equatorial; C17 on C16 equatorial, 11.13
5: N5-C6-C7-O8 -114°; C6-C7-O9-C10 -175°; C7-O9-C10-C11 -112°; C6-C16-C17-O18 67°; C16-C17-O18-H36 67°; C1 on C2 equatorial; C7 on C6 equatorial; C17 on C16 equatorial, 12.44

## COC(=O)/C=N/OC(=O)Cc1ccc(C#N)cc1

1: C1-O2-C3-O4 0°; O2-C3-C5-N6 0°; C5-N6-O7-C8 -176°; N6-O7-C8-O9 -179°; O7-C8-C10-C11 75°, 0.00
2: C1-O2-C3-O4 0°; O2-C3-C5-N6 3°; C5-N6-O7-C8 177°; N6-O7-C8-O9 -180°; O7-C8-C10-C11 -78°, 0.00
3: C1-O2-C3-O4 0°; O2-C3-C5-N6 0°; C5-N6-O7-C8 -178°; N6-O7-C8-O9 -1°; O7-C8-C10-C11 -89°, 4.77
4: C1-O2-C3-O4 0°; O2-C3-C5-N6 2°; C5-N6-O7-C8 -180°; N6-O7-C8-O9 0°; O7-C8-C10-C11 179°, 6.46